Bond strengths, computed (gas phase, 298.15 K, some bonds left out, machine-learned potential, ±0.02 eV)

COCC(N)CF:

bond: radicals formed, bond dissociation enthalpy (eV)
C-O: [CH3] + NC(C[O])CF, 3.642
C-O: C[O] + [CH2]C(N)CF, 3.741
C-C: [CH2]OC + N[CH]CF, 3.435
C-N: COC[CH]CF + [NH2], 3.850
C-C: COC[CH]N + [CH2]F, 3.700
C-F: [CH2]C(N)COC + [F], 4.906
C-H: [CH2]OCC(N)CF + [H], 4.195
C-H: CO[CH]C(N)CF + [H], 4.175
C-H: COC[C](N)CF + [H], 3.925
N-H: COCC([NH])CF + [H], 4.391
C-H: COCC(N)[CH]F + [H], 4.381

C#CCOC1CC1:

C-C: [C]#C + [CH2]OC1CC1, 5.196
C-O: C#C[CH2] + [O]C1CC1, 2.598
C-O: C#CC[O] + [CH]1CC1, 4.143
C-H: [C]#CCOC1CC1 + [H], 5.771
C-H: C#C[CH]OC1CC1 + [H], 3.674
C-H: C#CCO[C]1CC1 + [H], 4.509
C-H: C#CCOC1[CH]C1 + [H], 4.723

CS(=O)C#CCC(N)=O:

C-S: [CH3] + NC(=O)CC#C[S]=O, 2.216
C-S: C[S]=O + [C]#CCC(N)=O, 3.551
C-C: [C]#CS(C)=O + [CH2]C(N)=O, 5.107
C-C: [CH2]C#CS(C)=O + N[C]=O, 3.292
C-N: CS(=O)C#CC[C]=O + [NH2], 4.426
C-H: [CH2]S(=O)C#CCC(N)=O + [H], 4.481
C-H: CS(=O)C#C[CH]C(N)=O + [H], 3.735
N-H: CS(=O)C#CCC([NH])=O + [H], 4.999

C=CCCC(F)=C=O:

C-C: [CH]=C + [CH2]CC(F)=C=O, 4.388
C-C: [CH2]C=C + [CH2]C(F)=C=O, 2.285
C-C: [CH2]CC=C + O=C=[C]F, 4.069
C-F: C=CCC[C]=C=O + [F], 4.342
C-H: [CH]=CCCC(F)=C=O + [H], 4.823
C-H: C=[C]CCC(F)=C=O + [H], 4.681
C-H: C=C[CH]CC(F)=C=O + [H], 3.746
C-H: C=CC[CH]C(F)=C=O + [H], 3.337

C=CCCCC(N)=O:

C-C: [CH]=C + [CH2]CCC(N)=O, 4.386
C-C: [CH2]C=C + [CH2]CC(N)=O, 3.276
C-C: [CH2]CC=C + [CH2]C(N)=O, 3.780
C-C: [CH2]CCC=C + N[C]=O, 3.823
C-N: C=CCCC[C]=O + [NH2], 4.284
C-H: [CH]=CCCCC(N)=O + [H], 4.813
C-H: C=[C]CCCC(N)=O + [H], 4.666
C-H: C=C[CH]CCC(N)=O + [H], 3.722
C-H: C=CC[CH]CC(N)=O + [H], 4.337
C-H: C=CCC[CH]C(N)=O + [H], 4.114
N-H: C=CCCCC([NH])=O + [H], 4.863

O=C(O)CC(=O)NO:

C-O: O=[C]CC(=O)NO + [OH], 4.803
C-C: O=[C]O + [CH2]C(=O)NO, 3.843
C-N: O=[C]CC(=O)O + [NH]O, 3.521
N-O: [NH]C(=O)CC(=O)O + [OH], 3.146
O-H: [O]C(=O)CC(=O)NO + [H], 4.877
C-H: O=C(O)[CH]C(=O)NO + [H], 3.998
N-H: O=C(O)CC(=O)[N]O + [H], 3.824
O-H: [O]NC(=O)CC(=O)O + [H], 3.495